**Calculated bond strengths (isolated molecules, 298.15 K, some bonds left out, from a machine-learned potential, ±0.6 kcal/mol)**

C=C(C)CCCl:

| bond | radicals formed | bond dissociation enthalpy (kcal/mol) |
| --- | --- | --- |
| C-H | [CH]=C(C)CCCl + [H] | 111.4 |
| C-C | C=[C]CCCl + [CH3] | 99.5 |
| C-C | C=[C]C + [CH2]CCl | 97.7 |
| C-H | C=C(C)C[CH]Cl + [H] | 97.4 |
| C-H | [CH2]C(=C)CCCl + [H] | 88.2 |
| C-H | C=C(C)[CH]CCl + [H] | 86.2 |
| C-Cl | [CH2]CC(=C)C + [Cl] | 84.7 |
| C-C | [CH2]C(=C)C + [CH2]Cl | 75.1 |

NCc1cccc(CO)c1:

| bond | radicals formed | bond dissociation enthalpy (kcal/mol) |
| --- | --- | --- |
| C-H | NCc1[c]c(CO)ccc1 + [H] | 113.2 |
| C-H | NCc1cc[c]c(CO)c1 + [H] | 112.9 |
| C-H | NCc1[c]ccc(CO)c1 + [H] | 112.7 |
| C-H | NCc1c[c]cc(CO)c1 + [H] | 112.4 |
| O-H | NCc1cccc(C[O])c1 + [H] | 104.9 |
| N-H | [NH]Cc1cccc(CO)c1 + [H] | 100.0 |
| C-C | NCc1c[c]ccc1 + [CH2]O | 99.0 |
| C-C | [CH2]N + OCc1c[c]ccc1 | 95.1 |
| C-H | NCc1cccc([CH]O)c1 + [H] | 83.3 |
| C-O | [CH2]c1cccc(CN)c1 + [OH] | 81.3 |
| C-H | N[CH]c1cccc(CO)c1 + [H] | 80.1 |
| C-N | [NH2] + [CH2]c1cccc(CO)c1 | 73.2 |

Cc1ccc(PCN(C)C)cc1:

| bond | radicals formed | bond dissociation enthalpy (kcal/mol) |
| --- | --- | --- |
| C-H | Cc1[c]cc(PCN(C)C)cc1 + [H] | 112.2 |
| C-H | Cc1c[c]c(PCN(C)C)cc1 + [H] | 111.6 |
| C-C | [CH3] + CN(C)CPc1cc[c]cc1 | 103.2 |
| C-H | [CH2]N(C)CPc1ccc(C)cc1 + [H] | 92.4 |
| C-H | [CH2]c1ccc(PCN(C)C)cc1 + [H] | 89.0 |
| C-H | Cc1ccc(P[CH]N(C)C)cc1 + [H] | 88.0 |
| C-P | Cc1cc[c]cc1 + CN(C)C[PH] | 85.1 |
| P-H | Cc1ccc([P]CN(C)C)cc1 + [H] | 78.1 |
| C-N | C[N]CPc1ccc(C)cc1 + [CH3] | 76.4 |
| C-N | [CH2]Pc1ccc(C)cc1 + C[N]C | 73.5 |
| C-P | Cc1ccc([PH])cc1 + [CH2]N(C)C | 57.8 |

OB(O)C=CC=NBr:

| bond | radicals formed | bond dissociation enthalpy (kcal/mol) |
| --- | --- | --- |
| B-O | [OH] + O[B]C=CC=NBr | 146.7 |
| C-B | O[B]O + [CH]=CC=NBr | 116.7 |
| O-H | [O]B(O)C=CC=NBr + [H] | 115.4 |
| C-H | OB(O)[C]=CC=NBr + [H] | 105.6 |
| C-H | OB(O)C=[C]C=NBr + [H] | 101.7 |
| Br-N | [N]=CC=CB(O)O + [Br] | 45.3 |

C#Cc1cccc(C(=O)Cc2ccccc2)c1:

| bond | radicals formed | bond dissociation enthalpy (kcal/mol) |
| --- | --- | --- |
| C-C | [C]#C + O=C(Cc1ccccc1)c1c[c]ccc1 | 139.6 |
| C-H | [C]#Cc1cccc(C(=O)Cc2ccccc2)c1 + [H] | 131.0 |
| C-H | C#Cc1[c]ccc(C(=O)Cc2ccccc2)c1 + [H] | 114.1 |
| C-H | C#Cc1cccc(C(=O)Cc2cc[c]cc2)c1 + [H] | 113.0 |
| C-H | C#Cc1c[c]cc(C(=O)Cc2ccccc2)c1 + [H] | 112.9 |
| C-H | C#Cc1cccc(C(=O)Cc2c[c]ccc2)c1 + [H] | 112.7 |
| C-H | C#Cc1cccc(C(=O)Cc2[c]cccc2)c1 + [H] | 112.5 |
| C-H | C#Cc1[c]c(C(=O)Cc2ccccc2)ccc1 + [H] | 112.5 |
| C-H | C#Cc1cc[c]c(C(=O)Cc2ccccc2)c1 + [H] | 112.1 |
| C-C | C#Cc1c[c]ccc1 + O=[C]Cc1ccccc1 | 98.4 |
| C-C | C#Cc1cccc(C([CH2])=O)c1 + [c]1ccccc1 | 97.1 |
| C-H | C#Cc1cccc(C(=O)[CH]c2ccccc2)c1 + [H] | 84.0 |
| C-C | C#Cc1cccc([C]=O)c1 + [CH2]c1ccccc1 | 72.3 |

CC(=O)NCNS(=O)(=O)c1cccc(CO)c1:

| bond | radicals formed | bond dissociation enthalpy (kcal/mol) |
| --- | --- | --- |
| C-H | CC(=O)NCNS(=O)(=O)c1[c]ccc(CO)c1 + [H] | 114.9 |
| C-H | CC(=O)NCNS(=O)(=O)c1cc[c]c(CO)c1 + [H] | 113.2 |
| C-H | CC(=O)NCNS(=O)(=O)c1c[c]cc(CO)c1 + [H] | 113.1 |
| C-H | CC(=O)NCNS(=O)(=O)c1[c]c(CO)ccc1 + [H] | 112.5 |
| N-H | CC(=O)[N]CNS(=O)(=O)c1cccc(CO)c1 + [H] | 109.7 |
| O-H | CC(=O)NCNS(=O)(=O)c1cccc(C[O])c1 + [H] | 105.5 |
| N-H | CC(=O)NC[N]S(=O)(=O)c1cccc(CO)c1 + [H] | 103.6 |
| C-N | C[C]=O + [NH]CNS(=O)(=O)c1cccc(CO)c1 | 100.3 |
| C-C | CC(=O)NCNS(=O)(=O)c1c[c]ccc1 + [CH2]O | 98.9 |
| C-H | [CH2]C(=O)NCNS(=O)(=O)c1cccc(CO)c1 + [H] | 98.7 |
| C-N | CC([NH])=O + [CH2]NS(=O)(=O)c1cccc(CO)c1 | 95.9 |
| C-H | CC(=O)N[CH]NS(=O)(=O)c1cccc(CO)c1 + [H] | 93.1 |
| C-C | [CH3] + O=[C]NCNS(=O)(=O)c1cccc(CO)c1 | 90.5 |
| C-N | [CH2]NC(C)=O + [NH]S(=O)(=O)c1cccc(CO)c1 | 87.6 |
| C-S | CC(=O)NCN[S](=O)=O + OCc1c[c]ccc1 | 85.5 |
| C-H | CC(=O)NCNS(=O)(=O)c1cccc([CH]O)c1 + [H] | 83.2 |
| C-O | [CH2]c1cccc(S(=O)(=O)NCNC(C)=O)c1 + [OH] | 80.6 |
| N-S | CC(=O)NC[NH] + O=[S](=O)c1cccc(CO)c1 | 76.9 |

OCCC1CCCC1Oc1cnn[nH]1:

| bond | radicals formed | bond dissociation enthalpy (kcal/mol) |
| --- | --- | --- |
| C-H | OCCC1CCCC1Oc1[c]nn[nH]1 + [H] | 119.2 |
| C-O | [O]C1CCCC1CCO + [c]1cnn[nH]1 | 105.5 |
| O-H | [O]CCC1CCCC1Oc1cnn[nH]1 + [H] | 105.5 |
| C-H | OC[CH]C1CCCC1Oc1cnn[nH]1 + [H] | 98.7 |
| C-H | OCCC1CC[CH]C1Oc1cnn[nH]1 + [H] | 98.2 |
| C-H | OCCC1[CH]CCC1Oc1cnn[nH]1 + [H] | 97.2 |
| C-H | OCCC1CCC[C]1Oc1cnn[nH]1 + [H] | 97.1 |
| C-H | OCCC1C[CH]CC1Oc1cnn[nH]1 + [H] | 96.0 |
| C-H | O[CH]CC1CCCC1Oc1cnn[nH]1 + [H] | 94.9 |
| C-O | [OH] + [CH2]CC1CCCC1Oc1cnn[nH]1 | 94.4 |
| C-H | OCC[C]1CCCC1Oc1cnn[nH]1 + [H] | 93.7 |
| N-H | OCCC1CCCC1OC1=CN=N[N]1 + [H] | 92.7 |
| C-C | [CH2]CO + [CH]1CCCC1Oc1cnn[nH]1 | 88.4 |
| C-C | [CH2]O + [CH2]C1CCCC1Oc1cnn[nH]1 | 87.4 |
| C-O | OCCC1[CH]CCC1 + [O]c1cnn[nH]1 | 59.9 |

Cc1cc(S(=O)(=O)C2CCCCC2)ccc1C(N)=O:

| bond | radicals formed | bond dissociation enthalpy (kcal/mol) |
| --- | --- | --- |
| C-H | Cc1cc(S(=O)(=O)C2CCCCC2)[c]cc1C(N)=O + [H] | 114.9 |
| C-H | Cc1[c]c(S(=O)(=O)C2CCCCC2)ccc1C(N)=O + [H] | 114.1 |
| C-H | Cc1cc(S(=O)(=O)C2CCCCC2)c[c]c1C(N)=O + [H] | 111.6 |
| N-H | Cc1cc(S(=O)(=O)C2CCCCC2)ccc1C([NH])=O + [H] | 111.2 |
| C-C | [CH3] + NC(=O)c1[c]cc(S(=O)(=O)C2CCCCC2)cc1 | 101.3 |
| C-H | Cc1cc(S(=O)(=O)C2CC[CH]CC2)ccc1C(N)=O + [H] | 99.3 |
| C-H | Cc1cc(S(=O)(=O)C2C[CH]CCC2)ccc1C(N)=O + [H] | 99.3 |
| C-H | Cc1cc(S(=O)(=O)C2[CH]CCCC2)ccc1C(N)=O + [H] | 99.2 |
| C-C | Cc1[c]ccc(S(=O)(=O)C2CCCCC2)c1 + N[C]=O | 99.0 |
| C-N | Cc1cc(S(=O)(=O)C2CCCCC2)ccc1[C]=O + [NH2] | 97.9 |
| C-H | Cc1cc(S(=O)(=O)[C]2CCCCC2)ccc1C(N)=O + [H] | 96.8 |
| C-H | [CH2]c1cc(S(=O)(=O)C2CCCCC2)ccc1C(N)=O + [H] | 91.0 |
| C-S | Cc1c[c]ccc1C(N)=O + O=[S](=O)C1CCCCC1 | 82.5 |
| C-S | Cc1cc([S](=O)=O)ccc1C(N)=O + [CH]1CCCCC1 | 73.3 |